**Geometry (computed, isolated molecules, Å, at the energy minimum)**

23
C6H11ClF3NO
H -1.939 -0.741 2.657
H -0.402 0.002 -1.650
H -3.130 -1.954 0.247
C 1.648 0.176 -1.081
C -2.046 -1.871 0.212
H -0.158 0.829 0.779
H 2.344 -0.206 -0.337
H -1.724 -2.105 -0.799
H -1.613 -2.603 0.902
H -1.988 0.924 2.048
H -3.351 -0.161 1.747
F 3.172 2.186 -2.243
C -0.316 -0.195 0.458
N -1.676 -0.511 0.565
H 0.361 -1.502 -1.114
C 0.278 -0.434 -0.916
F 3.563 1.947 -0.148
Cl 0.754 -1.155 1.684
C 2.623 2.309 -1.027
F 2.337 3.583 -0.830
H 2.033 -0.015 -2.081
O 1.497 1.599 -0.902
C -2.268 -0.104 1.829
SMILES: CN(C)[C@@H](Cl)CCOC(F)(F)F